## Computed conformers (isolated molecules, atoms numbered as in the SMILES, hydrogens last, from a machine-learned potential, ±0.4 kJ/mol)

### CN(/C=C/C(=O)O)CCO

conformer: shape | energy above the lowest (kJ/mol)
- 1: C1-N2-C3-C4 5°; C3-C4-C5-O6 0°; C4-C5-O7-H16 180°; C1-N2-C8-C9 -77°; N2-C8-C9-O10 -62° | 0.0
- 2: C1-N2-C3-C4 167°; C3-C4-C5-O6 -1°; C4-C5-O7-H16 -180°; C1-N2-C8-C9 115°; N2-C8-C9-O10 -60° | 1.9
- 3: C1-N2-C3-C4 0°; C3-C4-C5-O6 0°; C4-C5-O7-H16 180°; C1-N2-C8-C9 90°; N2-C8-C9-O10 -61° | 2.3
- 4: C1-N2-C3-C4 4°; C3-C4-C5-O6 180°; C4-C5-O7-H16 180°; C1-N2-C8-C9 -78°; N2-C8-C9-O10 -63° | 2.5
- 5: C1-N2-C3-C4 4°; C3-C4-C5-O6 0°; C4-C5-O7-H16 180°; C1-N2-C8-C9 75°; N2-C8-C9-O10 -176° | 4.8

### CN(/C=C\C(=O)O)CCO

- 1: C1-N2-C3-C4 167°; C3-C4-C5-O6 -7°; C4-C5-O7-H16 176°; C1-N2-C8-C9 -66°; N2-C8-C9-O10 -51°; hydrogen bond O10-H···O6 1.85 Å | 0.0
- 2: C1-N2-C3-C4 -19°; C3-C4-C5-O6 -14°; C4-C5-O7-H16 173°; C1-N2-C8-C9 70°; N2-C8-C9-O10 54°; hydrogen bond O10-H···O6 2.08 Å | 5.2
- 3: C1-N2-C3-C4 172°; C3-C4-C5-O6 -3°; C4-C5-O7-H16 178°; C1-N2-C8-C9 -86°; N2-C8-C9-O10 -162°; hydrogen bond O10-H···O6 2.14 Å | 8.5
- 4: C1-N2-C3-C4 178°; C3-C4-C5-O6 -4°; C4-C5-O7-H16 178°; C1-N2-C8-C9 -88°; N2-C8-C9-O10 69° | 13.3
- 5: C1-N2-C3-C4 172°; C3-C4-C5-O6 -3°; C4-C5-O7-H16 178°; C1-N2-C8-C9 -82°; N2-C8-C9-O10 68° | 17.4

### CN(/C=C/C(=O)O)COc1ccccc1

- 1: C1-N2-C3-C4 1°; C3-C4-C5-O6 -1°; C4-C5-O7-H21 180°; C1-N2-C8-O9 -57°; N2-C8-O9-C10 -69° | 0.0
- 2: C1-N2-C3-C4 2°; C3-C4-C5-O6 -1°; C4-C5-O7-H21 180°; C1-N2-C8-O9 -59°; N2-C8-O9-C10 -72° | 0.1
- 3: C1-N2-C3-C4 -8°; C3-C4-C5-O6 0°; C4-C5-O7-H21 180°; C1-N2-C8-O9 -69°; N2-C8-O9-C10 177° | 0.7
- 4: C1-N2-C3-C4 -8°; C3-C4-C5-O6 -1°; C4-C5-O7-H21 180°; C1-N2-C8-O9 -69°; N2-C8-O9-C10 175° | 0.8
- 5: C1-N2-C3-C4 -8°; C3-C4-C5-O6 -179°; C4-C5-O7-H21 -179°; C1-N2-C8-O9 -71°; N2-C8-O9-C10 178° | 3.1

### CN(/C=C\C(=O)O)COc1ccccc1

- 1: C1-N2-C3-C4 -24°; C3-C4-C5-O6 -15°; C4-C5-O7-H21 176°; C1-N2-C8-O9 -71°; N2-C8-O9-C10 173° | 0.0
- 2: C1-N2-C3-C4 -13°; C3-C4-C5-O6 -15°; C4-C5-O7-H21 176°; C1-N2-C8-O9 -51°; N2-C8-O9-C10 -69° | 1.2
- 3: C1-N2-C3-C4 166°; C3-C4-C5-O6 13°; C4-C5-O7-H21 -179°; C1-N2-C8-O9 -75°; N2-C8-O9-C10 -180° | 2.7
- 4: C1-N2-C3-C4 172°; C3-C4-C5-O6 10°; C4-C5-O7-H21 -178°; C1-N2-C8-O9 -70°; N2-C8-O9-C10 179° | 2.8

### CN(/C=C/C(=O)O)C[SiH3]

- 1: C1-N2-C3-C4 177°; C3-C4-C5-O6 0°; C4-C5-O7-H15 180°; C1-N2-C8-Si9 -92° | 0.0
- 2: C1-N2-C3-C4 -4°; C3-C4-C5-O6 0°; C4-C5-O7-H15 180°; C1-N2-C8-Si9 -69° | 2.2
- 3: C1-N2-C3-C4 176°; C3-C4-C5-O6 180°; C4-C5-O7-H15 180°; C1-N2-C8-Si9 -90° | 3.2
- 4: C1-N2-C3-C4 -4°; C3-C4-C5-O6 -180°; C4-C5-O7-H15 -180°; C1-N2-C8-Si9 -69° | 5.2
- 5: C1-N2-C3-C4 177°; C3-C4-C5-O6 0°; C4-C5-O7-H15 0°; C1-N2-C8-Si9 -92° | 21.8

### CN(/C=C\C(=O)O)C[SiH3]

- 1: C1-N2-C3-C4 168°; C3-C4-C5-O6 -9°; C4-C5-O7-H15 176°; C1-N2-C8-Si9 -80° | 0.0
- 2: C1-N2-C3-C4 -176°; C3-C4-C5-O6 -11°; C4-C5-O7-H15 177°; C1-N2-C8-Si9 92° | 4.7
- 3: C1-N2-C3-C4 -17°; C3-C4-C5-O6 -11°; C4-C5-O7-H15 175°; C1-N2-C8-Si9 79° | 7.4